Calculated bonds broken and formed (isolated molecules, 298.15 K, bond dissociation enthalpies in kcal/mol, ±0.5 kcal/mol):

CSCC(C)(C)C=O + N → CC(C)(C=O)CN + CS: ΔH 6.6 kcal/mol
  broken: C-S in CSCC(C)(C)C=O 71.9, N-H in N 107.2
  formed: C-N in CC(C)(C=O)CN 86.4, S-H in CS 86.1

CC(C)C1COC1=O + BrBr → CC(C)Br + O=C1OCC1Br: ΔH -2.2 kcal/mol
  broken: C-C in CC(C)C1COC1=O 89.0, Br-Br in BrBr 46.0
  formed: C-Br in CC(C)Br 71.2, C-Br in O=C1OCC1Br 66.0

OCC1CCC(Cc2ccccc2)CC1 + CCl → CC1CCC(Cc2ccccc2)CC1 + OCCl: ΔH -3.1 kcal/mol
  broken: C-C in OCC1CCC(Cc2ccccc2)CC1 85.9, C-Cl in CCl 83.6
  formed: C-C in CC1CCC(Cc2ccccc2)CC1 89.4, C-Cl in OCCl 83.2